## Enthalpies of isomers (computed, gas phase, 298.15 K)

### C11H13F3O4 (±0.3 kcal/mol)

isomer: relative enthalpy (kcal/mol)
- COc1ccc(C[C@H](O)[C@@H](O)OC(F)(F)F)cc1: 1.2
- COc1ccc(C[C@H](O)[C@H](O)OC(F)(F)F)cc1: 0.0

### C8H9NO2 (±0.5 kcal/mol)

- Cc1ccc(CON=O)cc1: 69.1
- Cc1ccc(C[N+](=O)[O-])cc1: 67.3
- O=[N+]([O-])CCc1ccccc1: 68.2
- O=C(O)CNc1ccccc1: 0.0

### C5H10OS (±0.17 kcal/mol)

- C/C=C\[C@H](O)SC: 2.1
- C/C=C/[C@H](O)SC: 0.0

### C5H7BrO2 (±0.18 kcal/mol)

- C[C@H]1C[C@@H](Br)OC1=O: 1.5
- C[C@H]1C[C@H](Br)OC1=O: 0.0

### C15H19BrN2O2 (±0.3 kcal/mol)

- C[C@H]1C[C@@](Br)(Oc2cccc3c2CC[C@H](C(N)=O)C3)N1: 0.0
- C[C@H]1C[C@](Br)(Oc2cccc3c2CC[C@@H](C(N)=O)C3)N1: 1.9
- C[C@H]1C[C@@](Br)(Oc2cccc3c2CC[C@@H](C(N)=O)C3)N1: 0.2
- C[C@H]1C[C@](Br)(Oc2cccc3c2CC[C@H](C(N)=O)C3)N1: 1.7

### C13H13N (±0.6 kcal/mol)

- C#CC/N=C/C=C/Cc1ccccc1: 10.5
- CC#C/N=C/C=C/c1ccc(C)cc1: 0.0
- CC#C/N=C/C=C/Cc1ccccc1: 5.4
- C#CC/C=C/C=N/Cc1ccccc1: 9.1

### C15H23F3N4 (±0.3 kcal/mol)

- C#C[C@]12CCN[C@@H]1CC[C@H](N[C@H]1CCN[C@H](C(F)(F)F)C1)N2: 12.6
- C#C[C@]12CCN[C@H]1CC[C@H](N[C@H]1CCN[C@H](C(F)(F)F)C1)N2: 4.2
- C#C[C@]12CCN[C@H]1CC[C@H](N[C@H]1CCN[C@@H](C(F)(F)F)C1)N2: 4.8
- C#C[C@]12CCN[C@H]1CC[C@@H](N[C@@H]1CCN[C@H](C(F)(F)F)C1)N2: 0.0

### C5H9N (±0.16 kcal/mol)

- CC/C=C/C=N: 0.0
- CC/C=C\C=N: 2.1